# Conformers, computed (gas phase, atoms numbered as in the SMILES, hydrogens last, machine-learned potential, ±0.1 kcal/mol)

## C=C[C@H](S/C=C/C(F)F)c1ccc(N)cc1

conformer,shape,energy above the lowest (kcal/mol)
1,C1-C2-C3-S4 -114°; C2-C3-S4-C5 59°; C3-S4-C5-C6 160°; C5-C6-C7-F8 -119°; C2-C3-C10-C11 -119°,0.00
2,C1-C2-C3-S4 -108°; C2-C3-S4-C5 -169°; C3-S4-C5-C6 -176°; C5-C6-C7-F8 -125°; C2-C3-C10-C11 64°,0.50
3,C1-C2-C3-S4 -113°; C2-C3-S4-C5 61°; C3-S4-C5-C6 158°; C5-C6-C7-F8 8°; C2-C3-C10-C11 57°,0.66
4,C1-C2-C3-S4 -118°; C2-C3-S4-C5 -77°; C3-S4-C5-C6 159°; C5-C6-C7-F8 -117°; C2-C3-C10-C11 0°,1.09
5,C1-C2-C3-S4 -111°; C2-C3-S4-C5 -173°; C3-S4-C5-C6 -159°; C5-C6-C7-F8 1°; C2-C3-C10-C11 -116°,1.33

## CC(=O)Nc1nccc(-c2ccco2)n1

conformer,shape,energy above the lowest (kcal/mol)
1,C1-C2-N4-C5 -1°; C2-N4-C5-N6 -180°; C8-C9-C10-C11 180°,0.00
2,C1-C2-N4-C5 -1°; C2-N4-C5-N6 0°; C8-C9-C10-C11 -180°,0.19
3,C1-C2-N4-C5 0°; C2-N4-C5-N6 180°; C8-C9-C10-C11 -1°,2.03
4,C1-C2-N4-C5 0°; C2-N4-C5-N6 0°; C8-C9-C10-C11 0°,2.53

## CC(=O)O[C@H]1CCC[C@H](N)C1

conformer,shape,energy above the lowest (kcal/mol)
1,C1-C2-O4-C5 -179°; C2-O4-C5-C6 82°; C8-C9-N10-H23 178°; O4 on C5 axial; N10 on C9 equatorial,0.00
2,C1-C2-O4-C5 180°; C2-O4-C5-C6 159°; C8-C9-N10-H23 -176°; O4 on C5 equatorial; N10 on C9 axial,0.06
3,C1-C2-O4-C5 180°; C2-O4-C5-C6 82°; C8-C9-N10-H23 59°; O4 on C5 axial; N10 on C9 equatorial,0.20
4,C1-C2-O4-C5 -179°; C2-O4-C5-C6 82°; C8-C9-N10-H23 179°; O4 on C5 equatorial; N10 on C9 axial,0.38
5,C1-C2-O4-C5 -179°; C2-O4-C5-C6 82°; C8-C9-N10-H23 -57°; O4 on C5 equatorial; N10 on C9 axial,1.24

## CC(=O)O[C@H]1CCC[C@@H](N)C1

conformer,shape,energy above the lowest (kcal/mol)
1,C1-C2-O4-C5 179°; C2-O4-C5-C6 157°; C8-C9-N10-H23 -179°; O4 on C5 equatorial; N10 on C9 equatorial,0.00
2,C1-C2-O4-C5 179°; C2-O4-C5-C6 157°; C8-C9-N10-H23 64°; O4 on C5 equatorial; N10 on C9 equatorial,0.28
3,C1-C2-O4-C5 -179°; C2-O4-C5-C6 82°; C8-C9-N10-H23 61°; O4 on C5 equatorial; N10 on C9 equatorial,0.31
4,C1-C2-O4-C5 -180°; C2-O4-C5-C6 -64°; C8-C9-N10-H23 -55°; O4 on C5 equatorial; N10 on C9 equatorial,2.87
5,C1-C2-O4-C5 180°; C2-O4-C5-C6 -64°; C8-C9-N10-H23 -179°; O4 on C5 equatorial; N10 on C9 equatorial,2.90

## COC(=O)[C@H]1CCCNC1

conformer,shape,energy above the lowest (kcal/mol)
1,C1-O2-C3-O4 0°; O2-C3-C5-C6 63°; C3 on C5 axial,0.00
2,C1-O2-C3-O4 1°; O2-C3-C5-C6 74°; C3 on C5 equatorial,0.84
3,C1-O2-C3-O4 1°; O2-C3-C5-C6 -172°; C3 on C5 axial,0.94
4,C1-O2-C3-O4 0°; O2-C3-C5-C6 -58°; C3 on C5 equatorial,1.23
5,C1-O2-C3-O4 0°; O2-C3-C5-C6 -123°; C3 on C5 equatorial,1.74

## CC(C)(C)NC(=O)NC(N)=O

conformer,shape,energy above the lowest (kcal/mol)
1,C1-C2-N5-C6 61°; C2-N5-C6-O7 2°; N5-C6-N8-C9 3°; C6-N8-C9-N10 177°; N8-C9-N10-H23 168°; hydrogen bond N5-H···O11 1.88 Å,0.00
2,C1-C2-N5-C6 -174°; C2-N5-C6-O7 170°; N5-C6-N8-C9 -180°; C6-N8-C9-N10 -2°; N8-C9-N10-H23 178°; hydrogen bond N10-H···O7 1.89 Å,3.05